Conformers, calculated (isolated molecules, atoms numbered as in the SMILES, hydrogens last, from a machine-learned potential, ±0.4 kJ/mol)

OB(O)CC(=S)OCC(F)(F)F

conformer: shape | relative energy (kJ/mol)
1: H13-O1-B2-O3 180°; O1-B2-O3-H14 -1°; O1-B2-C4-C5 -36°; B2-C4-C5-S6 60°; C4-C5-O7-C8 178° | 0.0
2: H13-O1-B2-O3 178°; O1-B2-O3-H14 -1°; O1-B2-C4-C5 -39°; B2-C4-C5-S6 -114°; C4-C5-O7-C8 -178° | 3.5
3: H13-O1-B2-O3 179°; O1-B2-O3-H14 -1°; O1-B2-C4-C5 -36°; B2-C4-C5-S6 65°; C4-C5-O7-C8 177° | 5.0
4: H13-O1-B2-O3 179°; O1-B2-O3-H14 178°; O1-B2-C4-C5 -39°; B2-C4-C5-S6 66°; C4-C5-O7-C8 178° | 11.4

OB(O)CC(=S)OCCl

1: H10-O1-B2-O3 1°; O1-B2-O3-H11 -179°; O1-B2-C4-C5 -148°; B2-C4-C5-S6 -58°; C4-C5-O7-C8 -180° | 0.0
2: H10-O1-B2-O3 0°; O1-B2-O3-H11 179°; O1-B2-C4-C5 164°; B2-C4-C5-S6 -104°; C4-C5-O7-C8 -170° | 2.4
3: H10-O1-B2-O3 178°; O1-B2-O3-H11 -1°; O1-B2-C4-C5 -34°; B2-C4-C5-S6 60°; C4-C5-O7-C8 179° | 3.2

OB(O)CC(=S)OCOC(F)(F)F

1: H14-O1-B2-O3 1°; O1-B2-O3-H15 -179°; O1-B2-C4-C5 -146°; B2-C4-C5-S6 -63°; C4-C5-O7-C8 -179° | 0.0
2: H14-O1-B2-O3 -179°; O1-B2-O3-H15 -179°; O1-B2-C4-C5 -143°; B2-C4-C5-S6 -68°; C4-C5-O7-C8 -178° | 11.5
3: H14-O1-B2-O3 -179°; O1-B2-O3-H15 0°; O1-B2-C4-C5 -175°; B2-C4-C5-S6 99°; C4-C5-O7-C8 174° | 11.8
4: H14-O1-B2-O3 -179°; O1-B2-O3-H15 0°; O1-B2-C4-C5 -176°; B2-C4-C5-S6 98°; C4-C5-O7-C8 173° | 12.6
5: H14-O1-B2-O3 1°; O1-B2-O3-H15 0°; O1-B2-C4-C5 0°; B2-C4-C5-S6 -100°; C4-C5-O7-C8 -175° | 20.0

OB(O)CC(=S)OCc1ccc(Cl)cc1

1: H16-O1-B2-O3 -179°; O1-B2-O3-H17 1°; O1-B2-C4-C5 36°; B2-C4-C5-S6 -64°; C4-C5-O7-C8 -175° | 0.0
2: H16-O1-B2-O3 1°; O1-B2-O3-H17 -180°; O1-B2-C4-C5 -147°; B2-C4-C5-S6 -59°; C4-C5-O7-C8 -179° | 0.2
3: H16-O1-B2-O3 -179°; O1-B2-O3-H17 -178°; O1-B2-C4-C5 42°; B2-C4-C5-S6 115°; C4-C5-O7-C8 177° | 13.9
4: H16-O1-B2-O3 0°; O1-B2-O3-H17 -1°; O1-B2-C4-C5 170°; B2-C4-C5-S6 -95°; C4-C5-O7-C8 -177° | 25.8

OB(O)COC(=S)CBr

1: H10-O1-B2-O3 -179°; O1-B2-O3-H11 1°; O1-B2-C4-O5 -12°; B2-C4-O5-C6 -74°; C4-O5-C6-S7 -6° | 0.0
2: H10-O1-B2-O3 174°; O1-B2-O3-H11 -6°; O1-B2-C4-O5 153°; B2-C4-O5-C6 -63°; C4-O5-C6-S7 -2° | 12.3
3: H10-O1-B2-O3 1°; O1-B2-O3-H11 -8°; O1-B2-C4-O5 159°; B2-C4-O5-C6 -63°; C4-O5-C6-S7 -1° | 19.9
4: H10-O1-B2-O3 0°; O1-B2-O3-H11 0°; O1-B2-C4-O5 -1°; B2-C4-O5-C6 -178°; C4-O5-C6-S7 -2° | 26.7

OB(O)COC(=S)C[C@H]1CO1

1: H12-O1-B2-O3 180°; O1-B2-O3-H13 -1°; O1-B2-C4-O5 12°; B2-C4-O5-C6 76°; C4-O5-C6-S7 6°; hydrogen bond O1-H···O11 1.98 Å | 0.0
2: H12-O1-B2-O3 178°; O1-B2-O3-H13 179°; O1-B2-C4-O5 -13°; B2-C4-O5-C6 141°; C4-O5-C6-S7 7°; hydrogen bond O1-H···O11 2.07 Å | 15.6
3: H12-O1-B2-O3 7°; O1-B2-O3-H13 -173°; O1-B2-C4-O5 36°; B2-C4-O5-C6 62°; C4-O5-C6-S7 0° | 18.9
4: H12-O1-B2-O3 1°; O1-B2-O3-H13 0°; O1-B2-C4-O5 0°; B2-C4-O5-C6 179°; C4-O5-C6-S7 -1° | 33.6
5: H12-O1-B2-O3 1°; O1-B2-O3-H13 0°; O1-B2-C4-O5 5°; B2-C4-O5-C6 -180°; C4-O5-C6-S7 2° | 35.4